Bond dissociation enthalpies, computed (isolated molecules, 298.15 K, from a machine-learned potential, ±0.02 eV):

FN1CCC(Cc2ccccc2)CC1

bond: radicals formed | bond dissociation enthalpy (eV)
- F-N: [F] (fluorine atom) + c1ccc(CC2CC[N]CC2)cc1 | 3.144
- C-C: FN1CC[CH]CC1 + [CH2]c1ccccc1 (benzyl radical) | 3.372
- C-C: [CH2]C1CCN(F)CC1 + [c]1ccccc1 (phenyl radical) | 4.493
- C-H: FN1[CH]CC(Cc2ccccc2)CC1 + [H] (hydrogen atom) | 4.170
- C-H: FN1C[CH]C(Cc2ccccc2)CC1 + [H] (hydrogen atom) | 4.360
- C-H: FN1CC[C](Cc2ccccc2)CC1 + [H] (hydrogen atom) | 4.247
- C-H: FN1CCC([CH]c2ccccc2)CC1 + [H] (hydrogen atom) | 3.904
- C-H: FN1CCC(Cc2[c]cccc2)CC1 + [H] (hydrogen atom) | 4.873
- C-H: FN1CCC(Cc2c[c]ccc2)CC1 + [H] (hydrogen atom) | 4.881
- C-H: FN1CCC(Cc2cc[c]cc2)CC1 + [H] (hydrogen atom) | 4.898

FN1CCC(Cl)CC1

- F-N: [F] (fluorine atom) + ClC1CC[N]CC1 | 3.118
- C-Cl: FN1CC[CH]CC1 + [Cl] (chlorine atom) | 3.700
- C-H: FN1[CH]CC(Cl)CC1 + [H] (hydrogen atom) | 4.204
- C-H: FN1C[CH]C(Cl)CC1 + [H] (hydrogen atom) | 4.319
- C-H: FN1CC[C](Cl)CC1 + [H] (hydrogen atom) | 4.201

FN1CCC(c2ccccc2)CC1

- F-N: [F] (fluorine atom) + c1ccc(C2CC[N]CC2)cc1 | 3.141
- C-C: FN1CC[CH]CC1 + [c]1ccccc1 (phenyl radical) | 4.427
- C-H: FN1[CH]CC(c2ccccc2)CC1 + [H] (hydrogen atom) | 4.173
- C-H: FN1C[CH]C(c2ccccc2)CC1 + [H] (hydrogen atom) | 4.345
- C-H: FN1CC[C](c2ccccc2)CC1 + [H] (hydrogen atom) | 3.851
- C-H: FN1CCC(c2[c]cccc2)CC1 + [H] (hydrogen atom) | 4.880
- C-H: FN1CCC(c2c[c]ccc2)CC1 + [H] (hydrogen atom) | 4.879
- C-H: FN1CCC(c2cc[c]cc2)CC1 + [H] (hydrogen atom) | 4.899